Electron affinities of radicals, computed (isolated molecules, 298.15 K, ±2 kJ/mol):

| radical | anion | electron affinity (kJ/mol) |
| --- | --- | --- |
| CC(C)(C)C1C[N]CO1 | CC(C)(C)C1C[N-]CO1 | 107.4 |